**Conformers of O=C(/C=C(\O)C(=O)O)CCc1ccccc1, calculated (isolated molecules, atoms numbered as in the SMILES, hydrogens last, ±0.4 kJ/mol)**

| conformer | shape | ΔE (kJ/mol) |
| --- | --- | --- |
| 1 | O1-C2-C3-C4 1°; C3-C4-O5-H18 0°; C3-C4-C6-O7 1°; C4-C6-O8-H19 0°; O1-C2-C9-C10 -59°; hydrogen bond O5-H···O1 1.62 Å | 0.00 |
| 2 | O1-C2-C3-C4 0°; C3-C4-O5-H18 0°; C3-C4-C6-O7 1°; C4-C6-O8-H19 0°; O1-C2-C9-C10 4°; hydrogen bond O5-H···O1 1.65 Å | 0.47 |
| 3 | O1-C2-C3-C4 1°; C3-C4-O5-H18 0°; C3-C4-C6-O7 1°; C4-C6-O8-H19 0°; O1-C2-C9-C10 -94°; hydrogen bond O5-H···O1 1.64 Å | 2.73 |
| 4 | O1-C2-C3-C4 0°; C3-C4-O5-H18 0°; C3-C4-C6-O7 -2°; C4-C6-O8-H19 -180°; O1-C2-C9-C10 56°; hydrogen bond O5-H···O1 1.66 Å | 3.41 |
| 5 | O1-C2-C3-C4 0°; C3-C4-O5-H18 0°; C3-C4-C6-O7 -1°; C4-C6-O8-H19 180°; O1-C2-C9-C10 -2°; hydrogen bond O5-H···O1 1.69 Å | 3.65 |